**Calculated geometry (isolated molecules, Å, at the energy minimum)**

32
C12H12N4O4
H 2.31 -4.46 -0.70
H -0.70 -1.08 -2.49
H 0.64 -4.90 -1.02
H -2.47 5.52 2.66
N -1.02 4.53 1.60
N 0.61 3.34 0.48
C -1.09 2.17 1.78
N 0.41 -2.76 -3.02
H -0.45 -3.29 -2.96
H 0.45 -1.49 2.51
C 1.52 -3.60 -2.54
C 1.36 -4.08 -1.08
C -0.38 0.42 0.36
N -2.70 3.50 2.93
H 1.02 -0.81 -2.61
O 0.95 -2.89 1.07
C 0.91 -2.91 -0.30
H 0.31 5.20 0.39
C 0.42 -1.75 -0.79
C -0.51 3.35 1.27
C 0.15 -0.93 0.37
C -2.08 4.55 2.41
O -0.55 0.91 1.62
H 1.62 -4.45 -3.21
C 0.49 -1.68 1.45
H 0.54 2.71 -0.30
H -2.63 1.42 3.03
H 2.43 -3.00 -2.62
O -0.64 1.06 -0.63
C -2.17 2.31 2.61
O 0.99 4.61 0.00
C 0.27 -1.52 -2.26
SMILES: O=C(Oc1cncnc1NO)c1coc2c1CNCC2

44
C14H20N4O5S
C -0.12 -1.43 -4.09
H 1.21 2.72 2.90
H -1.86 -0.95 -5.25
C 2.97 -3.29 -0.40
H 0.82 0.31 -1.33
H -0.49 0.29 3.62
O 0.86 -1.03 2.18
H 1.50 -1.40 -2.82
C -1.07 0.66 -2.30
H -0.57 -2.35 -3.71
C 1.55 -1.78 1.25
N -1.98 2.61 3.14
H -0.63 4.16 3.11
S -0.48 -1.50 -0.73
H -2.52 -0.84 -2.86
C -1.27 1.74 2.21
H -1.60 0.95 -1.39
C 0.10 -0.24 -1.93
C -2.01 0.01 -3.31
H -1.63 4.05 4.59
H 0.52 -1.69 -4.93
C 0.74 0.31 1.89
C -0.10 1.01 2.90
O -1.20 -0.85 0.33
N 0.75 -0.79 -3.09
C -1.09 3.48 3.84
H 3.12 -2.20 2.64
H 3.56 -3.89 -1.09
C 2.75 -2.36 1.64
N 3.47 -3.13 0.82
H -2.77 0.73 -3.61
C -1.21 -0.46 -4.52
H -0.87 2.35 1.40
O -1.05 -2.63 -1.39
C 0.75 2.06 3.64
H -1.96 1.02 1.77
H 1.53 1.59 4.23
O -0.05 2.80 4.54
C 1.10 -2.06 -0.03
H -2.51 2.06 3.80
H -0.75 0.40 -5.02
N 1.82 -2.81 -0.87
H -0.63 1.56 -2.73
O 1.30 0.82 0.96
SMILES: O=C(Oc1cncnc1S(=O)(=O)[C@@H]1CCCCN1)[C@@H]1CNCOC1

44
C14H20N4O5S
O -0.64 -1.00 0.51
H -1.97 2.72 -0.23
H -2.79 4.14 -1.96
H 1.26 -3.80 1.80
C -2.77 0.93 -1.16
H 2.67 -1.98 0.90
S 0.56 -1.62 0.01
N 2.65 -0.79 -1.35
C 0.85 0.74 -1.53
H 0.88 -0.14 2.27
C -3.95 2.77 -2.90
C 2.25 -2.86 3.50
O -0.40 1.20 -1.21
H -4.86 0.71 -1.59
O -1.28 -0.40 -2.53
N 1.81 -0.42 1.96
C 1.40 -0.44 -1.06
H -3.74 2.61 -0.27
H 3.73 -0.63 2.71
H 1.92 -3.60 4.23
O 0.49 -2.87 -0.67
C 1.66 1.53 -2.34
H -2.88 0.35 -0.24
H -3.82 -0.44 -2.48
C 3.34 0.03 -2.13
H 3.10 -1.49 4.94
C 1.28 -2.84 2.32
N -2.80 3.14 -2.11
C 2.73 -0.43 3.10
H 4.36 -0.25 -2.36
C -1.45 0.48 -1.75
O -3.88 1.42 -3.26
H -4.90 2.94 -2.36
C -2.82 2.42 -0.84
H 3.23 -3.18 3.15
H 1.40 -1.21 4.59
H -3.96 3.35 -3.82
N 2.91 1.19 -2.64
H 2.74 0.57 3.53
H 1.27 2.45 -2.75
C 2.36 -1.48 4.14
H 0.26 -2.63 2.66
C 1.71 -1.74 1.36
C -3.90 0.59 -2.12
SMILES: O=C(Oc1cncnc1S(=O)(=O)[C@@H]1CCCCN1)[C@H]1CNCOC1

29
C13H11N3O2
N 3.30 0.82 -3.82
H 1.30 1.47 2.61
C -1.34 -0.38 1.87
C -3.09 -0.68 -0.27
H -0.26 2.36 0.51
C 1.92 -0.87 -2.24
H 1.35 -1.53 -1.59
H -4.02 -2.21 0.91
C 3.37 -0.50 -3.90
H -2.45 -1.97 2.81
C 0.25 1.31 2.39
N 2.49 1.35 -2.89
O 0.94 1.11 -1.25
N 2.71 -1.39 -3.15
C 1.82 0.52 -2.13
H -3.79 -0.79 -1.09
C -2.35 -1.34 1.94
C -3.22 -1.48 0.86
C -0.04 1.36 0.88
C 1.10 0.79 0.08
H -0.33 2.11 2.87
C -0.27 -0.05 2.87
C -1.22 0.42 0.73
H 0.52 -0.80 2.84
O 2.00 0.12 0.49
H -0.65 -0.02 3.89
C -2.08 0.28 -0.35
H -1.98 0.90 -1.22
H 4.03 -0.89 -4.66
SMILES: O=C(Oc1cncnn1)[C@@H]1CCc2ccccc21

26
C12H8N4O2
C 0.45 -1.75 -0.69
C -2.26 2.02 -0.60
H 2.37 -2.22 -3.44
C -1.10 1.47 -0.07
C 1.10 -1.46 -1.89
O -0.48 0.42 -0.70
H 1.02 -0.47 -2.32
C -0.36 -0.74 0.03
H 0.05 -3.21 0.81
C 0.56 -3.02 -0.12
C -1.35 3.20 1.50
H -2.70 1.58 -1.49
C 1.86 -2.44 -2.51
H 1.40 -4.98 -0.31
O -0.88 -0.89 1.09
C 1.96 -3.71 -1.95
H 2.55 -4.47 -2.43
N 0.51 1.89 1.85
H 1.13 2.99 3.55
N -2.45 3.70 0.97
C -0.60 2.09 1.05
N -0.67 3.65 2.60
C 1.31 -4.00 -0.75
C 0.42 2.84 2.75
N -2.90 3.09 -0.11
H -0.93 4.43 3.18
SMILES: O=C(Oc1cnnc2[nH]cnc12)c1ccccc1

38
C14H17F2N3O2
C 0.76 0.13 -3.41
C -1.01 -0.71 2.67
H 1.46 -0.15 0.32
H -2.82 -1.52 2.18
C 1.12 -0.73 -4.44
N -1.89 -1.46 1.79
F 0.92 2.29 -1.51
H 0.20 0.97 0.82
H 2.25 -0.29 3.23
C -0.84 -1.25 4.08
C 0.98 1.82 -5.03
C 0.51 -0.64 4.55
O -1.47 0.49 -1.97
H 0.70 -1.77 2.05
C 0.41 -0.72 2.13
H -0.78 -2.33 4.03
H -2.30 0.23 0.55
H -0.22 -1.84 -0.27
N 1.39 -0.34 -5.68
C 0.33 2.55 -2.71
H 1.13 -1.40 5.01
H 0.36 0.15 5.29
C -0.56 -0.81 -0.14
C 1.19 -0.07 3.27
H 1.07 1.01 3.22
H 1.19 -1.80 -4.25
C -0.59 -0.17 -1.50
H -1.33 0.35 2.73
H 0.96 2.86 -5.33
C 0.47 -0.09 0.76
O 0.57 -0.44 -2.18
H -1.66 -0.99 4.75
H -2.64 -1.35 -0.15
C 0.69 1.48 -3.70
N 1.32 0.96 -5.98
F 0.81 3.75 -3.13
C -1.95 -0.81 0.49
H -0.74 2.64 -2.55
SMILES: O=C(Oc1cnncc1C(F)F)[C@@H]1CN[C@H]2CCC[C@@H]2C1